Isomers (computed, isolated molecules, 298.15 K):

C8H8BrNO2 (±2 kJ/mol):

isomer                      ΔH relative to the lowest isomer listed (kJ/mol)
NC(=O)COc1cccc(Br)c1        27.7
O=C(CO)Nc1cccc(Br)c1        16.4
O=C(O)[C@@H](Br)Cc1ccncc1   2.9
O=C(O)[C@@H](CBr)c1ccncc1   0.0
O=[N+]([O-])CCc1cccc(Br)c1  287.0

C5H7NO2 (±0.8 kJ/mol):

isomer            ΔH relative to the lowest isomer listed (kJ/mol)
N/C=C/C=C\C(=O)O  3.1
N/C=C\C=C\C(=O)O  3.2
N/C=C/C=C/C(=O)O  0.0
N/C=C\C=C/C(=O)O  11.4

C9H10N2O2S (±3 kJ/mol):

isomer                                 ΔH relative to the lowest isomer listed (kJ/mol)
NC(=O)c1cccc(C(=O)NCS)c1               18.6
NC(=O)CNC(=O)c1cccc(S)c1               18.1
Cc1ccc(NC(=S)NC(=O)O)cc1               0.0
CS(=O)(=O)CNc1cccc(C#N)c1              181.9
C[S@@](=O)[C@H]1C(=O)N[C@@H]1c1ccncc1  236.1
CS(=O)(=O)Cc1cccc(C=[N+]=[N-])c1       285.0
NC(=O)c1cccc(NC(=O)CS)c1               15.0
CS(=O)(=O)c1cccc(NCC#N)c1              199.1
O=C(O)NC(=S)NCc1ccccc1                 4.9
C[S@@](=O)[C@H]1NC(=O)[C@@H]1c1ccncc1  242.7
NC(=O)CC(=O)Nc1cccc(S)c1               8.7
NC(=O)[C@@H](S)NC(=O)c1ccccc1          15.5

C22H30N2 (±1.4 kJ/mol):

isomer                                           ΔH relative to the lowest isomer listed (kJ/mol)
NC#CN1CCCC[C@@H](CCC[C@@H]2Cc3ccc4c(c32)CCC4)C1  0.0
NC#CN1CCCC[C@@H](CCC[C@H]2Cc3ccc4c(c32)CCC4)C1   17.6

C11H12ClN5O3S (±4 kJ/mol):

isomer                                             ΔH relative to the lowest isomer listed (kJ/mol)
CNc1cc(S(=O)(=O)N[C@@H]2CN2)c(C#N)c(C(N)=O)c1Cl    0.0
C/C(=C\n1ccnc1)[C@@]1(NS(=O)(=O)c2nnco2)C[C@H]1Cl  188.2

C7H13ClS (±0.8 kJ/mol):

isomer                    ΔH relative to the lowest isomer listed (kJ/mol)
CS[C@@H]1CCC[C@@H](Cl)C1  0.1
CS[C@@H]1CCC[C@H](Cl)C1   0.0

C10H15N5O6S (±1.3 kJ/mol):

isomer                                                ΔH relative to the lowest isomer listed (kJ/mol)
CCc1nonc1NC(=O)[C@@H]1C[C@@H](S(N)(=O)=O)N(C(=O)O)C1  0.0
CCc1nonc1NC(=O)[C@@H]1C[C@H](S(N)(=O)=O)N(C(=O)O)C1   10.0

C7H16N2O (±0.8 kJ/mol):

isomer                      ΔH relative to the lowest isomer listed (kJ/mol)
CN(C)[C@@H]1CCC[C@@H](N)O1  6.4
CN(C)[C@@H]1CCC[C@H](N)O1   0.0